Tautomers (computed, isolated molecules, 298.15 K, ±1.7 kJ/mol):

| tautomer A | tautomer B | ΔH (A to B) (kJ/mol) | ΔG (A to B) (kJ/mol) |
| --- | --- | --- | --- |
| CCCNC(=O)OCS | CCCN=C(O)OCS | 81.8 | 82.8 |